Geometry, computed (gas phase, Å, at the energy minimum)

COC(=O)C[C@@](N)(O)CF, C5H10FNO3

Rotational constants (GHz): 2.400, 0.797, 0.696

20
COC(=O)C[C@@](N)(O)CF
H -0.742 -2.773 1.201
F -0.213 -2.983 -0.735
H -2.777 -0.391 0.587
O 0.115 1.878 0.877
H 2.764 2.601 -1.555
C 1.933 2.590 -0.860
H -0.567 -1.018 -1.767
H -1.666 0.660 1.182
H 0.628 -0.659 1.671
C -0.880 -0.886 0.155
C 0.743 0.992 0.348
O 1.712 1.209 -0.548
C -1.033 -2.395 0.224
H 2.175 3.146 0.042
O -1.100 -0.461 -1.189
N -1.866 -0.320 1.021
C 0.526 -0.474 0.603
H -2.062 -2.672 -0.001
H 1.265 -1.058 0.060
H 1.043 3.015 -1.315

COC(=O)C[C@@](N)(O)CN, C5H12N2O3

Rotational constants (GHz): 2.302, 0.878, 0.821

22
COC(=O)C[C@@](N)(O)CN
H 2.980 -1.358 -1.074
H -2.507 2.616 1.163
C 0.552 -1.730 -0.385
H 1.258 0.341 1.437
C -0.555 1.157 0.235
N 2.415 -0.552 -1.313
O -1.754 1.356 -0.309
H -2.926 0.901 1.336
H -3.671 1.869 0.031
C 0.479 0.763 -0.783
H 3.022 0.255 -1.234
H 0.167 -1.883 -1.392
N -0.571 -1.651 0.541
H 1.253 -2.542 -0.160
O 1.874 -0.226 0.948
H -0.228 -1.656 1.493
O -0.321 1.341 1.411
C -2.779 1.712 0.626
H -1.171 -2.457 0.435
H 0.003 0.547 -1.735
C 1.346 -0.428 -0.358
H 1.135 1.626 -0.914

COC(=O)C[C@@](N)(O)S, C4H9NO3S

Rotational constants (GHz): 2.526, 0.816, 0.778

18
COC(=O)C[C@@](N)(O)S
C 0.195 -0.215 0.871
H -1.735 -0.974 -1.428
C -1.299 -0.539 0.866
C 0.655 0.433 -0.405
H -1.461 -0.514 2.865
O 1.949 0.221 -0.632
H 0.772 -1.116 1.054
H 0.392 0.491 1.683
O -2.061 0.622 0.672
H -1.682 1.084 -0.090
H 3.509 0.568 -1.858
S -1.675 -1.829 -0.402
C 2.462 0.841 -1.821
H -2.620 -1.386 2.112
H 2.344 1.919 -1.762
N -1.632 -1.165 2.108
H 1.933 0.468 -2.693
O -0.047 1.092 -1.141

COC(=O)C[C@@](N)(O)c1ccc(C)cc1, C11H15NO3

Rotational constants (GHz): 1.613, 0.265, 0.255

30
COC(=O)C[C@@](N)(O)c1ccc(C)cc1
C -0.879 -0.087 -0.267
O -0.389 -1.567 1.512
C -1.965 0.354 0.483
N 0.564 -1.987 -0.651
H 1.107 0.599 1.427
C 0.171 -1.001 0.335
C -2.773 1.669 -1.390
H -1.554 1.565 -3.153
C 4.740 -1.007 1.991
H 0.314 -2.094 1.909
H 4.947 -1.929 1.456
C -0.741 0.362 -1.581
C -2.899 1.220 -0.078
C -1.676 1.228 -2.131
H -0.259 -2.494 -0.953
O 2.379 -2.101 1.771
H 1.194 -2.656 -0.226
H -3.325 3.368 -2.588
C 1.402 -0.165 0.707
C -3.798 2.581 -2.002
H -4.459 2.027 -2.670
C 2.502 -0.978 1.332
H 1.796 0.345 -0.171
O 3.654 -0.306 1.370
H 5.586 -0.333 1.938
H 0.098 0.020 -2.172
H 4.496 -1.239 3.024
H -2.081 0.009 1.499
H -4.414 3.048 -1.236
H -3.741 1.550 0.517

CO[C@@](N)(O)CC=O, C4H9NO3

Rotational constants (GHz): 3.165, 1.616, 1.417

17
CO[C@@](N)(O)CC=O
H -1.383 -0.025 1.838
O 0.189 1.480 0.181
O 0.354 -0.569 -0.884
C -2.354 0.037 -0.024
C 1.606 -0.330 -1.501
H 2.072 0.038 0.973
H -3.275 -0.558 0.089
O -2.345 0.987 -0.774
H 1.850 0.732 -1.498
H -0.573 1.699 -0.376
C 0.163 0.084 0.343
H 2.400 -0.897 -1.012
H -1.185 -1.488 0.886
H 1.513 -0.673 -2.527
H 0.991 0.185 2.163
N 1.173 -0.300 1.293
C -1.195 -0.401 0.829

CO[C@@](N)(O)CCc1ccccc1, C10H15NO2

Rotational constants (GHz): 1.508, 0.503, 0.464

28
CO[C@@](N)(O)CCc1ccccc1
N -1.546 0.075 -0.827
C 2.218 2.541 -0.979
C 2.397 1.190 -1.253
H -1.321 -1.283 2.286
H -0.554 -3.482 -1.592
H -1.986 0.916 -0.476
C 1.513 2.923 0.159
H 0.814 -0.212 2.680
H -1.435 0.415 1.849
C 1.870 0.227 -0.396
H 1.999 -0.825 -0.615
H 0.971 -1.417 1.413
H -1.402 -2.046 -2.207
H 1.376 3.971 0.384
C -0.977 -0.536 1.571
C -1.283 -2.713 -1.355
H 0.445 2.263 1.896
H 2.949 0.884 -2.131
O -2.883 -1.282 0.444
H -3.337 -1.177 -0.397
H 2.627 3.290 -1.642
O -0.774 -2.027 -0.223
C 0.548 -0.442 1.647
C 0.989 1.958 1.011
C 1.154 0.597 0.742
H -2.237 -3.188 -1.124
C -1.543 -0.937 0.212
H -0.594 0.315 -1.077